Calculated conformers (gas phase, atoms numbered as in the SMILES, hydrogens last, ±0.1 kcal/mol):

C=C[C@@H](N/C=C/CN)c1ccc(N)cc1:

conformer: shape, relative energy (kcal/mol)
- 1: C1-C2-C3-N4 119°; C2-C3-N4-C5 -163°; C3-N4-C5-C6 -16°; C5-C6-C7-N8 -14°; C6-C7-N8-H25 175°, 0.00
- 2: C1-C2-C3-N4 10°; C2-C3-N4-C5 -173°; C3-N4-C5-C6 13°; C5-C6-C7-N8 114°; C6-C7-N8-H25 -51°, 0.30
- 3: C1-C2-C3-N4 122°; C2-C3-N4-C5 -66°; C3-N4-C5-C6 -145°; C5-C6-C7-N8 111°; C6-C7-N8-H25 -51°, 0.30
- 4: C1-C2-C3-N4 9°; C2-C3-N4-C5 -170°; C3-N4-C5-C6 21°; C5-C6-C7-N8 123°; C6-C7-N8-H25 -60°, 0.33
- 5: C1-C2-C3-N4 -11°; C2-C3-N4-C5 -75°; C3-N4-C5-C6 -147°; C5-C6-C7-N8 -122°; C6-C7-N8-H25 64°, 0.36

C=C[C@@H](N/C=C/CN)c1ccccc1:

- 1: C1-C2-C3-N4 119°; C2-C3-N4-C5 -175°; C3-N4-C5-C6 144°; C5-C6-C7-N8 -118°; C6-C7-N8-H24 63°, 0.00
- 2: C1-C2-C3-N4 -6°; C2-C3-N4-C5 -84°; C3-N4-C5-C6 18°; C5-C6-C7-N8 14°; C6-C7-N8-H24 -175°, 0.00
- 3: C1-C2-C3-N4 132°; C2-C3-N4-C5 -80°; C3-N4-C5-C6 14°; C5-C6-C7-N8 -111°; C6-C7-N8-H24 -63°, 0.08
- 4: C1-C2-C3-N4 119°; C2-C3-N4-C5 -175°; C3-N4-C5-C6 144°; C5-C6-C7-N8 -110°; C6-C7-N8-H24 52°, 0.09
- 5: C1-C2-C3-N4 122°; C2-C3-N4-C5 -66°; C3-N4-C5-C6 -144°; C5-C6-C7-N8 118°; C6-C7-N8-H24 179°, 0.22

C=C[C@@H](N/C=C\CO)C(F)(F)F:

- 1: C1-C2-C3-N4 6°; C2-C3-N4-C5 -88°; C3-N4-C5-C6 152°; C5-C6-C7-O8 43°; C6-C7-O8-H22 52°; hydrogen bond N4-H···O8 2.18 Å, 0.00
- 2: C1-C2-C3-N4 121°; C2-C3-N4-C5 58°; C3-N4-C5-C6 156°; C5-C6-C7-O8 -44°; C6-C7-O8-H22 -54°; hydrogen bond N4-H···O8 2.08 Å, 0.93
- 3: C1-C2-C3-N4 -120°; C2-C3-N4-C5 -155°; C3-N4-C5-C6 -154°; C5-C6-C7-O8 -49°; C6-C7-O8-H22 -52°; hydrogen bond N4-H···O8 2.20 Å, 1.11
- 4: C1-C2-C3-N4 18°; C2-C3-N4-C5 64°; C3-N4-C5-C6 161°; C5-C6-C7-O8 -41°; C6-C7-O8-H22 176°; hydrogen bond N4-H···O8 2.04 Å, 1.48
- 5: C1-C2-C3-N4 127°; C2-C3-N4-C5 -161°; C3-N4-C5-C6 -151°; C5-C6-C7-O8 125°; C6-C7-O8-H22 -48°, 2.33

C=C[C@@H](N/C=C/CO)OC(C)=O:

- 1: C1-C2-C3-N4 22°; C2-C3-N4-C5 65°; C3-N4-C5-C6 150°; C5-C6-C7-O8 117°; C6-C7-O8-H22 -50°, 0.00
- 2: C1-C2-C3-N4 16°; C2-C3-N4-C5 -168°; C3-N4-C5-C6 -150°; C5-C6-C7-O8 113°; C6-C7-O8-H22 -50°, 1.12
- 3: C1-C2-C3-N4 129°; C2-C3-N4-C5 -171°; C3-N4-C5-C6 6°; C5-C6-C7-O8 -113°; C6-C7-O8-H22 50°, 1.19
- 4: C1-C2-C3-N4 -120°; C2-C3-N4-C5 -170°; C3-N4-C5-C6 -150°; C5-C6-C7-O8 -118°; C6-C7-O8-H22 51°, 1.23
- 5: C1-C2-C3-N4 19°; C2-C3-N4-C5 -167°; C3-N4-C5-C6 -150°; C5-C6-C7-O8 114°; C6-C7-O8-H22 171°, 1.83